# Geometry, calculated (isolated molecules, Å, at the energy minimum)

36
C11H22N2O
C -1.923 0.068 1.961
H -1.691 -0.158 3.001
H -2.512 0.562 -0.697
H -1.232 0.534 -1.898
H 0.616 0.212 1.452
H 1.657 2.468 -2.651
H 0.162 -1.762 -1.517
H -0.451 -2.378 1.872
H -3.003 0.200 1.884
C -1.700 -0.040 -1.104
C 1.266 0.104 -1.216
H -1.788 1.960 0.860
H 1.860 -1.427 1.002
C 0.836 -3.285 0.773
H 0.155 -3.743 0.042
O 0.197 -3.095 2.015
H 2.260 -2.286 -0.466
C -0.711 -0.456 -0.011
C -0.029 0.696 0.711
C 1.425 -2.007 0.184
C 1.257 3.125 -1.880
C 0.497 -1.145 -0.679
H 2.338 -0.088 -1.234
C -1.160 1.336 1.494
H -0.143 3.046 -0.425
C 0.909 1.326 -0.308
H 0.961 0.335 -2.237
N 0.284 2.398 -1.075
H 2.104 3.504 -1.292
H 0.771 3.963 -2.374
H -2.251 -1.583 0.757
H -2.137 -0.946 -1.533
N -1.451 -1.068 1.105
H 1.639 -3.999 0.952
H 1.816 1.696 0.189
H -0.828 1.932 2.342

Structure: CN[C@@H]1C[C@@H](CCO)[C@@]2(C)NCC[C@H]12